# Bond dissociation enthalpy by substituent, calculated (isolated molecules, 298.15 K, from a machine-learned potential, ±2 kJ/mol)

{"substituent": "tert-butyl", "molecule": "CSc1cnc(C(C)(C)C)nc1", "product": "CSc1[c]nc(C(C)(C)C)nc1 + [H]", "bond_dissociation_enthalpy_kj_per_mol": 436}
{"substituent": "phenyl", "molecule": "CSc1cnc(-c2ccccc2)nc1", "product": "CSc1[c]nc(-c2ccccc2)nc1 + [H]", "bond_dissociation_enthalpy_kj_per_mol": 437}
{"substituent": "isopropyl", "molecule": "CSc1cnc(C(C)C)nc1", "product": "CSc1[c]nc(C(C)C)nc1 + [H]", "bond_dissociation_enthalpy_kj_per_mol": 440}
{"substituent": "acetyl", "molecule": "CSc1cnc(C(C)=O)nc1", "product": "CSc1[c]nc(C(C)=O)nc1 + [H]", "bond_dissociation_enthalpy_kj_per_mol": 440}
{"substituent": "vinyl", "molecule": "C=Cc1ncc(SC)cn1", "product": "C=Cc1n[c]c(SC)cn1 + [H]", "bond_dissociation_enthalpy_kj_per_mol": 440}
{"substituent": "ethyl", "molecule": "CCc1ncc(SC)cn1", "product": "CCc1n[c]c(SC)cn1 + [H]", "bond_dissociation_enthalpy_kj_per_mol": 440}
{"substituent": "cyclopropyl", "molecule": "CSc1cnc(C2CC2)nc1", "product": "CSc1[c]nc(C2CC2)nc1 + [H]", "bond_dissociation_enthalpy_kj_per_mol": 440}
{"substituent": "methyl", "molecule": "CSc1cnc(C)nc1", "product": "CSc1[c]nc(C)nc1 + [H]", "bond_dissociation_enthalpy_kj_per_mol": 441}
{"substituent": "benzyl", "molecule": "CSc1cnc(Cc2ccccc2)nc1", "product": "CSc1[c]nc(Cc2ccccc2)nc1 + [H]", "bond_dissociation_enthalpy_kj_per_mol": 441}
{"substituent": "aminomethyl", "molecule": "CSc1cnc(CN)nc1", "product": "CSc1[c]nc(CN)nc1 + [H]", "bond_dissociation_enthalpy_kj_per_mol": 441}
{"substituent": "carbamoyl", "molecule": "CSc1cnc(C(N)=O)nc1", "product": "CSc1[c]nc(C(N)=O)nc1 + [H]", "bond_dissociation_enthalpy_kj_per_mol": 441}
{"substituent": "methylthio", "molecule": "CSc1cnc(SC)nc1", "product": "CSc1[c]nc(SC)nc1 + [H]", "bond_dissociation_enthalpy_kj_per_mol": 441}
{"substituent": "formyl", "molecule": "CSc1cnc(C=O)nc1", "product": "CSc1[c]nc(C=O)nc1 + [H]", "bond_dissociation_enthalpy_kj_per_mol": 442}
{"substituent": "H", "molecule": "CSc1cncnc1", "product": "CSc1[c]ncnc1 + [H]", "bond_dissociation_enthalpy_kj_per_mol": 442}
{"substituent": "ethynyl", "molecule": "C#Cc1ncc(SC)cn1", "product": "C#Cc1n[c]c(SC)cn1 + [H]", "bond_dissociation_enthalpy_kj_per_mol": 442}
{"substituent": "methoxycarbonyl", "molecule": "COC(=O)c1ncc(SC)cn1", "product": "COC(=O)c1n[c]c(SC)cn1 + [H]", "bond_dissociation_enthalpy_kj_per_mol": 442}
{"substituent": "hydroxymethyl", "molecule": "CSc1cnc(CO)nc1", "product": "CSc1[c]nc(CO)nc1 + [H]", "bond_dissociation_enthalpy_kj_per_mol": 444}
{"substituent": "mercapto", "molecule": "CSc1cnc(S)nc1", "product": "CSc1[c]nc(S)nc1 + [H]", "bond_dissociation_enthalpy_kj_per_mol": 444}
{"substituent": "acetamido", "molecule": "CSc1cnc(NC(C)=O)nc1", "product": "CSc1[c]nc(NC(C)=O)nc1 + [H]", "bond_dissociation_enthalpy_kj_per_mol": 444}
{"substituent": "carboxy", "molecule": "CSc1cnc(C(=O)O)nc1", "product": "CSc1[c]nc(C(=O)O)nc1 + [H]", "bond_dissociation_enthalpy_kj_per_mol": 444}
{"substituent": "dimethylamino", "molecule": "CSc1cnc(N(C)C)nc1", "product": "CSc1[c]nc(N(C)C)nc1 + [H]", "bond_dissociation_enthalpy_kj_per_mol": 444}
{"substituent": "methoxy", "molecule": "COc1ncc(SC)cn1", "product": "COc1n[c]c(SC)cn1 + [H]", "bond_dissociation_enthalpy_kj_per_mol": 445}
{"substituent": "bromo", "molecule": "CSc1cnc(Br)nc1", "product": "CSc1[c]nc(Br)nc1 + [H]", "bond_dissociation_enthalpy_kj_per_mol": 446}
{"substituent": "chloro", "molecule": "CSc1cnc(Cl)nc1", "product": "CSc1[c]nc(Cl)nc1 + [H]", "bond_dissociation_enthalpy_kj_per_mol": 446}
{"substituent": "methylsulfonyl", "molecule": "CSc1cnc(S(C)(=O)=O)nc1", "product": "CSc1[c]nc(S(C)(=O)=O)nc1 + [H]", "bond_dissociation_enthalpy_kj_per_mol": 446}
{"substituent": "acetoxy", "molecule": "CSc1cnc(OC(C)=O)nc1", "product": "CSc1[c]nc(OC(C)=O)nc1 + [H]", "bond_dissociation_enthalpy_kj_per_mol": 447}
{"substituent": "trifluoromethyl", "molecule": "CSc1cnc(C(F)(F)F)nc1", "product": "CSc1[c]nc(C(F)(F)F)nc1 + [H]", "bond_dissociation_enthalpy_kj_per_mol": 447}
{"substituent": "cyano", "molecule": "CSc1cnc(C#N)nc1", "product": "CSc1[c]nc(C#N)nc1 + [H]", "bond_dissociation_enthalpy_kj_per_mol": 447}
{"substituent": "fluoro", "molecule": "CSc1cnc(F)nc1", "product": "CSc1[c]nc(F)nc1 + [H]", "bond_dissociation_enthalpy_kj_per_mol": 447}
{"substituent": "hydroxy", "molecule": "CSc1cnc(O)nc1", "product": "CSc1[c]nc(O)nc1 + [H]", "bond_dissociation_enthalpy_kj_per_mol": 447}
{"substituent": "amino", "molecule": "CSc1cnc(N)nc1", "product": "CSc1[c]nc(N)nc1 + [H]", "bond_dissociation_enthalpy_kj_per_mol": 448}
{"substituent": "nitro", "molecule": "CSc1cnc([N+](=O)[O-])nc1", "product": "CSc1[c]nc([N+](=O)[O-])nc1 + [H]", "bond_dissociation_enthalpy_kj_per_mol": 450}